Conformers, computed (isolated molecules, atoms numbered as in the SMILES, hydrogens last, from a machine-learned potential, ±0.4 kJ/mol):

**C#CC[C@@H](C)C(=O)N=[N+]=[N-]**

conformer: shape | relative energy (kJ/mol)
- 1: C2-C3-C4-C5 63°; C3-C4-C6-O7 -15°; C4-C6-N8-N9 178° | 0.00
- 2: C2-C3-C4-C5 175°; C3-C4-C6-O7 -35°; C4-C6-N8-N9 177° | 1.85
- 3: C2-C3-C4-C5 -61°; C3-C4-C6-O7 52°; C4-C6-N8-N9 179° | 5.78

**C#CC[C@@H](C)C(=O)OC**

- 1: C2-C3-C4-C5 63°; C3-C4-C6-O7 -22°; C4-C6-O8-C9 177° | 0.00
- 2: C2-C3-C4-C5 177°; C3-C4-C6-O7 -54°; C4-C6-O8-C9 180° | 1.57
- 3: C2-C3-C4-C5 64°; C3-C4-C6-O7 -86°; C4-C6-O8-C9 -177° | 2.24
- 4: C2-C3-C4-C5 65°; C3-C4-C6-O7 119°; C4-C6-O8-C9 180° | 4.32
- 5: C2-C3-C4-C5 -61°; C3-C4-C6-O7 50°; C4-C6-O8-C9 180° | 4.71

**C#CC[C@@H](C)C(C)=O**

- 1: C2-C3-C4-C5 63°; C3-C4-C6-C7 159° | 0.00
- 2: C2-C3-C4-C5 177°; C3-C4-C6-C7 114° | 0.47
- 3: C2-C3-C4-C5 -68°; C3-C4-C6-C7 48° | 2.23
- 4: C2-C3-C4-C5 65°; C3-C4-C6-C7 97° | 3.10
- 5: C2-C3-C4-C5 -180°; C3-C4-C6-C7 -41° | 4.28

**C#CC[C@@H](C)C(N)=O**

- 1: C2-C3-C4-C5 170°; C3-C4-C6-N7 90°; C4-C6-N7-H16 -168° | 0.00
- 2: C2-C3-C4-C5 173°; C3-C4-C6-N7 99°; C4-C6-N7-H16 -19° | 0.01
- 3: C2-C3-C4-C5 63°; C3-C4-C6-N7 138°; C4-C6-N7-H16 -2° | 1.23
- 4: C2-C3-C4-C5 -53°; C3-C4-C6-N7 -39°; C4-C6-N7-H16 -174° | 2.62